**Enthalpies of isomers of C9H18N2 (calculated, isolated molecules, 298.15 K, from a machine-learned potential, ±0.009 eV)**

isomer,enthalpy above the lowest of these (eV)
C1CC[C@@H]2CCN[C@@H]2CNC1,0.079
C1CC[C@@H]2CCN[C@H]2CNC1,0.000